Calculated positions (Å) and forces (eV/Å, ±0.009), one bond to hydrogen stretched or pressed. Atoms in the order of the SMILES, hydrogens last

molecule	bond	relaxed length (Å)	length (Å)	force on H, away from its neighbour (eV/Å)	energy above the relaxed shape (eV)
CC(C)/C=C/C(=O)OCB(O)O	C5–H21	1.082	1.298	-4.191	0.552

CC(C)/C=C/C(=O)OCB(O)O

{"atoms": ["C", "C", "C", "C", "C", "C", "O", "O", "C", "B", "O", "O", "H", "H", "H", "H", "H", "H", "H", "H", "H", "H", "H", "H", "H"],
 "positions": [[0.295, -2.996, -1.944], [-0.759, -2.214, -1.163], [-1.896, -1.777, -2.087], [-0.137, -1.021, -0.512], [-0.128, -0.798, 0.805], [0.488, 0.378, 1.445], [0.506, 0.556, 2.641], [1.024, 1.25, 0.57], [1.673, 2.38, 1.199], [0.639, 3.365, 1.88], [-0.678, 3.393, 1.539], [1.116, 4.261, 2.781], [1.1, -3.334, -1.293], [-0.152, -3.868, -2.421], [0.731, -2.372, -2.725], [-1.17, -2.857, -0.381], [-1.519, -1.119, -2.871], [-2.351, -2.643, -2.565], [-2.668, -1.242, -1.536], [0.337, -0.298, -1.17], [-0.675, -1.63, 1.637], [2.408, 2.023, 1.919], [2.203, 2.873, 0.385], [-0.905, 2.718, 0.897], [0.424, 4.837, 3.113]],
 "forces": [[0.012, 0.002, 0.007], [-0.028, -0.018, -0.058], [0.02, -0.003, 0.005], [-0.135, -0.204, 0.201], [-1.582, -2.419, 2.29], [-0.084, -0.113, 0.283], [0.019, 0.026, -0.043], [-0.02, -0.041, -0.057], [0.021, 0.001, 0.011], [0.016, 0.029, 0.045], [-0.018, -0.015, -0.012], [0.006, -0.02, -0.032], [-0.003, -0.001, 0.003], [-0.004, -0.003, -0.005], [0.003, 0.0, -0.011], [0.016, 0.022, 0.011], [-0.002, 0.003, -0.003], [0.001, -0.001, -0.004], [-0.007, 0.008, 0.003], [0.016, 0.032, 0.034], [1.776, 2.699, -2.669], [-0.009, 0.004, -0.002], [-0.003, -0.003, -0.003], [-0.008, 0.006, -0.002], [-0.004, 0.008, 0.005]]}